Calculated conformers (gas phase, atoms numbered as in the SMILES, hydrogens last, machine-learned potential, ±0.4 kJ/mol)

**CC#CC/C=C/c1ccc(C)cc1**

| conformer | shape | ΔE (kJ/mol) |
| --- | --- | --- |
| 1 | C3-C4-C5-C6 0°; C5-C6-C7-C8 -167° | 0.0 |
| 2 | C3-C4-C5-C6 -124°; C5-C6-C7-C8 168° | 2.4 |
| 3 | C3-C4-C5-C6 -123°; C5-C6-C7-C8 170° | 2.4 |
| 4 | C3-C4-C5-C6 -123°; C5-C6-C7-C8 10° | 2.5 |

**CC#CC/C=C\c1ccc(C)cc1**

| conformer | shape | ΔE (kJ/mol) |
| --- | --- | --- |
| 1 | C3-C4-C5-C6 -103°; C5-C6-C7-C8 -143° | 0.0 |
| 2 | C3-C4-C5-C6 102°; C5-C6-C7-C8 -38° | 0.0 |
| 3 | C3-C4-C5-C6 102°; C5-C6-C7-C8 144° | 0.0 |
| 4 | C3-C4-C5-C6 102°; C5-C6-C7-C8 -39° | 0.1 |
| 5 | C3-C4-C5-C6 140°; C5-C6-C7-C8 -141° | 2.7 |

**CCNC(=O)CS**

| conformer | shape | ΔE (kJ/mol) |
| --- | --- | --- |
| 1 | C1-C2-N3-C4 -82°; C2-N3-C4-O5 -3°; N3-C4-C6-S7 14°; C4-C6-S7-H16 70° | 0.0 |
| 2 | C1-C2-N3-C4 -97°; C2-N3-C4-O5 -3°; N3-C4-C6-S7 -22°; C4-C6-S7-H16 -71° | 0.7 |
| 3 | C1-C2-N3-C4 175°; C2-N3-C4-O5 -1°; N3-C4-C6-S7 15°; C4-C6-S7-H16 71° | 2.2 |
| 4 | C1-C2-N3-C4 -79°; C2-N3-C4-O5 -7°; N3-C4-C6-S7 -92°; C4-C6-S7-H16 67° | 12.7 |

**C[Si](C)(CC(N)=O)c1nnn[nH]1**

| conformer | shape | ΔE (kJ/mol) |
| --- | --- | --- |
| 1 | C1-Si2-C4-C5 49°; Si2-C4-C5-N6 -111°; C4-C5-N6-H21 -8°; C1-Si2-C8-N9 92°; hydrogen bond N12-H···O7 1.92 Å | 0.0 |
| 2 | C1-Si2-C4-C5 82°; Si2-C4-C5-N6 131°; C4-C5-N6-H21 -179°; C1-Si2-C8-N9 117°; hydrogen bond N12-H···O7 2.10 Å | 8.8 |
| 3 | C1-Si2-C4-C5 48°; Si2-C4-C5-N6 -124°; C4-C5-N6-H21 -178°; C1-Si2-C8-N9 72° | 23.8 |

**CC(=O)N[C@H](C(=O)N[C@]1(C=O)C[C@@H](C)[C@H](F)C1)S(C)(=O)=O**

| conformer | shape | ΔE (kJ/mol) |
| --- | --- | --- |
| 1 | C1-C2-N4-C5 168°; C2-N4-C5-C6 -142°; N4-C5-C6-O7 1°; C5-C6-N8-C9 171°; C6-N8-C9-C10 57°; hydrogen bond N8-H···O21 2.11 Å | 0.0 |
| 2 | C1-C2-N4-C5 166°; C2-N4-C5-C6 -142°; N4-C5-C6-O7 1°; C5-C6-N8-C9 178°; C6-N8-C9-C10 62°; hydrogen bond N8-H···O20 2.10 Å | 7.8 |
| 3 | C1-C2-N4-C5 171°; C2-N4-C5-C6 -139°; N4-C5-C6-O7 5°; C5-C6-N8-C9 175°; C6-N8-C9-C10 -60°; hydrogen bond N8-H···O20 2.00 Å | 11.1 |
| 4 | C1-C2-N4-C5 173°; C2-N4-C5-C6 -134°; N4-C5-C6-O7 -3°; C5-C6-N8-C9 -177°; C6-N8-C9-C10 -53°; hydrogen bond N8-H···O20 2.16 Å | 12.8 |
| 5 | C1-C2-N4-C5 2°; C2-N4-C5-C6 -150°; N4-C5-C6-O7 -35°; C5-C6-N8-C9 172°; C6-N8-C9-C10 179° | 22.8 |

**COC(=O)[C@H]1C(=O)NC(=O)[C@@H]1B(O)O**

| conformer | shape | ΔE (kJ/mol) |
| --- | --- | --- |
| 1 | C1-O2-C3-O4 3°; O2-C3-C5-C6 87°; C9-C11-B12-O13 32°; C11-B12-O13-H21 -5°; C11-B12-O14-H22 -178°; hydrogen bond O13-H···O10 2.03 Å | 0.0 |
| 2 | C1-O2-C3-O4 -2°; O2-C3-C5-C6 -63°; C9-C11-B12-O13 -148°; C11-B12-O13-H21 -178°; C11-B12-O14-H22 -5°; hydrogen bond O14-H···O10 2.03 Å | 7.0 |
| 3 | C1-O2-C3-O4 2°; O2-C3-C5-C6 123°; C9-C11-B12-O13 -154°; C11-B12-O13-H21 1°; C11-B12-O14-H22 -4°; hydrogen bond O14-H···O10 2.02 Å | 17.4 |
| 4 | C1-O2-C3-O4 -1°; O2-C3-C5-C6 -53°; C9-C11-B12-O13 105°; C11-B12-O13-H21 -177°; C11-B12-O14-H22 179° | 34.9 |